Bonds broken and formed, computed (gas phase, 298.15 K, bond dissociation enthalpies in kJ/mol, ±2 kJ/mol):

NCc1nccnc1O + hydrogen bromide (Br) → NBr + Cc1nccnc1O; broken N-C in NCc1nccnc1O 312.0, Br-H in hydrogen bromide (Br) 364.7; formed N-Br in NBr 217.8, C-H in Cc1nccnc1O 376.7; ΔH 676.7 - 594.5 = 82.2 kJ/mol

NCc1nccnn1 + hydrogen sulfide (S) → NCS + c1cnncn1; broken C-C in NCc1nccnn1 402.7, S-H in hydrogen sulfide (S) 380.5; formed C-S in NCS 288.9, C-H in c1cnncn1 461.4; ΔH 783.2 - 750.3 = 32.9 kJ/mol

NCc1ncnn1CN + ammonia (N) → NCN + NCc1ncn[nH]1; broken C-N in NCc1ncnn1CN 376.3, N-H in ammonia (N) 448.6; formed C-N in NCN 342.5, N-H in NCc1ncn[nH]1 451.1; ΔH 824.9 - 793.6 = 31.3 kJ/mol

NCc1ncon1 + ammonia (N) → NCN + c1ncon1; broken C-C in NCc1ncon1 440.7, N-H in ammonia (N) 448.6; formed C-N in NCN 342.5, C-H in c1ncon1 499.1; ΔH 889.3 - 841.6 = 47.7 kJ/mol

NCc1nnc(CSc2ccccc2)s1 + chlorine (ClCl) → NCc1nnc(CSc2cccc(Cl)c2)s1 + hydrogen chloride (Cl); broken C-H in NCc1nnc(CSc2ccccc2)s1 472.1, Cl-Cl in chlorine (ClCl) 242.0; formed C-Cl in NCc1nnc(CSc2cccc(Cl)c2)s1 410.1, H-Cl in hydrogen chloride (Cl) 431.1; ΔH 714.1 - 841.2 = -127.1 kJ/mol